## Tautomeric equilibria, calculated (gas phase, 298.15 K, ±0.02 eV)

tautomer A	tautomer B	ΔH (A to B) (eV)	ΔG (A to B) (eV)	B at equilibrium (%)
COC(=O)COC(=O)NCF	COC(=O)COC(O)=NCF	0.792	0.798	<1
COC(=O)COC(=O)NCF	COC(O)=COC(=O)NCF	1.178	1.188	<1
COC(=O)COC(=O)NCF	COC(O)=COC(O)=NCF	1.967	1.972	<1
COCOC(=O)c1cccc(C(N)=O)c1	COCOC(=O)c1cccc(C(=N)O)c1	0.518	0.520	<1